Conformers (computed, isolated molecules, atoms numbered as in the SMILES, hydrogens last, from a machine-learned potential, ±0.004 eV):

CC(=O)CSC(=O)CC=O:

| conformer | shape | ΔE (eV) |
| --- | --- | --- |
| 1 | C1-C2-C4-S5 154°; C2-C4-S5-C6 -65°; C4-S5-C6-O7 0°; S5-C6-C8-C9 -120°; C6-C8-C9-O10 142° | 0.000 |
| 2 | C1-C2-C4-S5 67°; C2-C4-S5-C6 -96°; C4-S5-C6-O7 -5°; S5-C6-C8-C9 -94°; C6-C8-C9-O10 4° | 0.003 |
| 3 | C1-C2-C4-S5 -67°; C2-C4-S5-C6 97°; C4-S5-C6-O7 0°; S5-C6-C8-C9 -124°; C6-C8-C9-O10 137° | 0.012 |
| 4 | C1-C2-C4-S5 -150°; C2-C4-S5-C6 65°; C4-S5-C6-O7 -3°; S5-C6-C8-C9 -95°; C6-C8-C9-O10 2° | 0.039 |
| 5 | C1-C2-C4-S5 -28°; C2-C4-S5-C6 -63°; C4-S5-C6-O7 3°; S5-C6-C8-C9 122°; C6-C8-C9-O10 -138° | 0.052 |

N[C@](O)(COc1ccccc1)C(F)F:

| conformer | shape | ΔE (eV) |
| --- | --- | --- |
| 1 | H15-N1-C2-O3 -67°; N1-C2-O3-H17 -158°; N1-C2-C4-O5 174°; C2-C4-O5-C6 179°; C4-O5-C6-C7 2° | 0.000 |
| 2 | H15-N1-C2-O3 -50°; N1-C2-O3-H17 -74°; N1-C2-C4-O5 69°; C2-C4-O5-C6 179°; C4-O5-C6-C7 2° | 0.017 |
| 3 | H15-N1-C2-O3 159°; N1-C2-O3-H17 -28°; N1-C2-C4-O5 -50°; C2-C4-O5-C6 -179°; C4-O5-C6-C7 -2° | 0.050 |
| 4 | H15-N1-C2-O3 52°; N1-C2-O3-H17 61°; N1-C2-C4-O5 -58°; C2-C4-O5-C6 178°; C4-O5-C6-C7 1° | 0.050 |
| 5 | H15-N1-C2-O3 -160°; N1-C2-O3-H17 -157°; N1-C2-C4-O5 176°; C2-C4-O5-C6 -180°; C4-O5-C6-C7 2° | 0.069 |

O=[N+]([O-])OC[C@H]1CO1:

| conformer | shape | ΔE (eV) |
| --- | --- | --- |
| 1 | O1-N2-O4-C5 176°; N2-O4-C5-C6 -80°; O4-C5-C6-C7 106° | 0.000 |
| 2 | O1-N2-O4-C5 -1°; N2-O4-C5-C6 -78°; O4-C5-C6-C7 -144° | 0.000 |
| 3 | O1-N2-O4-C5 -1°; N2-O4-C5-C6 -179°; O4-C5-C6-C7 -152° | 0.002 |
| 4 | O1-N2-O4-C5 -179°; N2-O4-C5-C6 76°; O4-C5-C6-C7 77° | 0.010 |
| 5 | O1-N2-O4-C5 -179°; N2-O4-C5-C6 177°; O4-C5-C6-C7 93° | 0.015 |

COc1ccc(-c2cc(CC(=O)O)n[nH]2)cc1:

| conformer | shape | ΔE (eV) |
| --- | --- | --- |
| 1 | C1-O2-C3-C4 0°; C5-C6-C7-C8 30°; C8-C9-C10-C11 -140°; C9-C10-C11-O12 152°; C10-C11-O13-H26 7°; hydrogen bond O13-H···N14 1.82 Å | 0.000 |
| 2 | C1-O2-C3-C4 0°; C5-C6-C7-C8 -33°; C8-C9-C10-C11 129°; C9-C10-C11-O12 -147°; C10-C11-O13-H26 -7°; hydrogen bond O13-H···N14 1.87 Å | 0.001 |
| 3 | C1-O2-C3-C4 -179°; C5-C6-C7-C8 -29°; C8-C9-C10-C11 136°; C9-C10-C11-O12 -150°; C10-C11-O13-H26 -7°; hydrogen bond O13-H···N14 1.84 Å | 0.001 |
| 4 | C1-O2-C3-C4 0°; C5-C6-C7-C8 -29°; C8-C9-C10-C11 54°; C9-C10-C11-O12 -13°; C10-C11-O13-H26 178° | 0.020 |
| 5 | C1-O2-C3-C4 -1°; C5-C6-C7-C8 -151°; C8-C9-C10-C11 -52°; C9-C10-C11-O12 13°; C10-C11-O13-H26 -178° | 0.022 |

CS(=O)(=O)CC(=O)NCc1ccncc1:

| conformer | shape | ΔE (eV) |
| --- | --- | --- |
| 1 | C1-S2-C5-C6 -53°; S2-C5-C6-O7 119°; C5-C6-N8-C9 165°; C6-N8-C9-C10 -74°; N8-C9-C10-C11 -78°; hydrogen bond N8-H···O4 2.10 Å | 0.000 |
| 2 | C1-S2-C5-C6 -58°; S2-C5-C6-O7 115°; C5-C6-N8-C9 171°; C6-N8-C9-C10 -71°; N8-C9-C10-C11 -43°; hydrogen bond N8-H···O4 2.18 Å | 0.019 |
| 3 | C1-S2-C5-C6 67°; S2-C5-C6-O7 -79°; C5-C6-N8-C9 -174°; C6-N8-C9-C10 111°; N8-C9-C10-C11 -28° | 0.049 |
| 4 | C1-S2-C5-C6 -64°; S2-C5-C6-O7 81°; C5-C6-N8-C9 176°; C6-N8-C9-C10 -103°; N8-C9-C10-C11 -163° | 0.050 |
| 5 | C1-S2-C5-C6 57°; S2-C5-C6-O7 -135°; C5-C6-N8-C9 177°; C6-N8-C9-C10 -92°; N8-C9-C10-C11 -105°; hydrogen bond N8-H···O3 2.06 Å | 0.068 |

O=C(Cc1ccco1)CC(O)O:

| conformer | shape | ΔE (eV) |
| --- | --- | --- |
| 1 | O1-C2-C3-C4 -136°; C2-C3-C4-C5 -119°; O1-C2-C9-C10 -59°; C2-C9-C10-O11 -59°; C9-C10-O11-H21 170°; hydrogen bond O12-H···O1 1.98 Å | 0.000 |
| 2 | O1-C2-C3-C4 125°; C2-C3-C4-C5 -85°; O1-C2-C9-C10 58°; C2-C9-C10-O11 -64°; C9-C10-O11-H21 42°; hydrogen bond O11-H···O1 1.98 Å | 0.017 |
| 3 | O1-C2-C3-C4 121°; C2-C3-C4-C5 -64°; O1-C2-C9-C10 -33°; C2-C9-C10-O11 59°; C9-C10-O11-H21 -48°; hydrogen bond O11-H···O1 1.94 Å | 0.048 |
| 4 | O1-C2-C3-C4 -5°; C2-C3-C4-C5 5°; O1-C2-C9-C10 -59°; C2-C9-C10-O11 -59°; C9-C10-O11-H21 170°; hydrogen bond O12-H···O1 1.99 Å | 0.053 |
| 5 | O1-C2-C3-C4 -128°; C2-C3-C4-C5 -117°; O1-C2-C9-C10 29°; C2-C9-C10-O11 66°; C9-C10-O11-H21 -171°; hydrogen bond O12-H···O1 1.94 Å | 0.054 |